**Effects of one substituent, computed (gas phase, 298.15 K, machine-learned potential, ±0.03 eV)**

Bond dissociation enthalpy

substituent  molecule                  product                            bond dissociation enthalpy (eV)
vinyl        C=CCC(N)CS(C)(=O)=O       C=CCC(N)[CH]S(C)(=O)=O + [H]       4.385
carboxy      CS(=O)(=O)CC(N)CC(=O)O    CS(=O)(=O)[CH]C(N)CC(=O)O + [H]    4.460
acetoxy      CC(=O)OCC(N)CS(C)(=O)=O   CC(=O)OCC(N)[CH]S(C)(=O)=O + [H]   4.370
mercapto     CS(=O)(=O)CC(N)CS         CS(=O)(=O)[CH]C(N)CS + [H]         4.392
fluoro       CS(=O)(=O)CC(N)CF         CS(=O)(=O)[CH]C(N)CF + [H]         4.346
methyl       CCC(N)CS(C)(=O)=O         CCC(N)[CH]S(C)(=O)=O + [H]         4.349
bromo        CS(=O)(=O)CC(N)CBr        CS(=O)(=O)[CH]C(N)CBr + [H]        4.377
phenyl       CS(=O)(=O)CC(N)Cc1ccccc1  CS(=O)(=O)[CH]C(N)Cc1ccccc1 + [H]  4.378

Deprotonation enthalpy

substituent     molecule                           product                               deprotonation enthalpy (eV)
formyl          O=Cc1cccc(NC(=O)CC(=O)O)c1         O=Cc1cccc([N-]C(=O)CC(=O)O)c1         14.460
chloro          O=C(O)CC(=O)Nc1cccc(Cl)c1          O=C(O)CC(=O)[N-]c1cccc(Cl)c1          14.147
methoxy         COc1cccc(NC(=O)CC(=O)O)c1          COc1cccc([N-]C(=O)CC(=O)O)c1          14.299
methylsulfonyl  CS(=O)(=O)c1cccc(NC(=O)CC(=O)O)c1  CS(=O)(=O)c1cccc([N-]C(=O)CC(=O)O)c1  13.967
isopropyl       CC(C)c1cccc(NC(=O)CC(=O)O)c1       CC(C)c1cccc([N-]C(=O)CC(=O)O)c1       14.344
carboxy         O=C(O)CC(=O)Nc1cccc(C(=O)O)c1      O=C(O)CC(=O)[N-]c1cccc(C(=O)O)c1      14.145
amino           Nc1cccc(NC(=O)CC(=O)O)c1           Nc1cccc([N-]C(=O)CC(=O)O)c1           14.369
acetyl          CC(=O)c1cccc(NC(=O)CC(=O)O)c1      CC(=O)c1cccc([N-]C(=O)CC(=O)O)c1      14.136

Proton affinity

substituent     molecule                                  product                                       proton affinity (eV)
methyl          CC(=C=O)Cc1ccc([N+](=O)[O-])cc1           CC(=C=[OH+])Cc1ccc([N+](=O)[O-])cc1           7.316
H               O=C=CCc1ccc([N+](=O)[O-])cc1              O=[N+]([O-])c1ccc(CC=C=[OH+])cc1              6.928
ethyl           CCC(=C=O)Cc1ccc([N+](=O)[O-])cc1          CCC(=C=[OH+])Cc1ccc([N+](=O)[O-])cc1          7.393
methylsulfonyl  CS(=O)(=O)C(=C=O)Cc1ccc([N+](=O)[O-])cc1  CS(=O)(=O)C(=C=[OH+])Cc1ccc([N+](=O)[O-])cc1  6.687
ethynyl         C#CC(=C=O)Cc1ccc([N+](=O)[O-])cc1         C#CC(=C=[OH+])Cc1ccc([N+](=O)[O-])cc1         6.814
cyanomethyl     N#CCC(=C=O)Cc1ccc([N+](=O)[O-])cc1        N#CCC(=C=[OH+])Cc1ccc([N+](=O)[O-])cc1        6.903